**Reaction energies, computed (gas phase, 298.15 K, machine-learned potential, ±3 kJ/mol)**

reaction	type	reaction enthalpy (kJ/mol)	Gibbs energy of reaction (kJ/mol)
O=CC(C=CB(O)O)C1CCC1 + [H][H] (hydrogen) = OCC(C=CB(O)O)C1CCC1	hydrogenation of the C=O bond	-66	-32
O=CC(C=CB(O)O)C1CCC1 + [H][H] (hydrogen) = O=CC(CCB(O)O)C1CCC1	hydrogenation of the C=C bond	-106	-76
O=CC(C=CB(O)O)C1CCC1 + C (methane) = C=CB(O)O + CC(C=O)C1CCC1	exchange of groups with methane	29	15
O=CC(C=CB(O)O)C1CCC1 + C=CC=C (1,3-butadiene) = O=CC(C1CCC1)C1CC=CCC1B(O)O	Diels-Alder reaction with 1,3-butadiene	-154	-90
Oc1ncon1 + ClCl (chlorine) = Oc1noc(Cl)n1 + Cl (hydrogen chloride)	chlorination of the aromatic ring	-106	-104
Oc1ncon1 + O[N+](=O)[O-] (nitric acid) = O=[N+]([O-])c1nc(O)no1 + O (water)	nitration of the aromatic ring with nitric acid	-63	-58
CC(=O)OC1CCC1 (acetoxycyclobutane) + [H][H] (hydrogen) = CCC(C)OC(C)=O	opening of the four-membered ring with hydrogen	-151	-120
CC(=O)OC1CCC1 (acetoxycyclobutane) + [H][H] (hydrogen) = CCCCOC(C)=O	opening of the four-membered ring with hydrogen	-134	-105
CC(=O)OC1CCC1 (acetoxycyclobutane) + ClCl (chlorine) = O=C(CCl)OC1CCC1 + Cl (hydrogen chloride)	chlorination of a saturated carbon	-97	-93
CC(=O)OC1CCC1 (acetoxycyclobutane) + ClCl (chlorine) = CC(=O)OC1CCC1Cl + Cl (hydrogen chloride)	chlorination of a saturated carbon	-131	-129
C=CC=NCCO + O (water) = CC(O)C=NCCO	addition of water to the C=C bond	-45	2
C=CC=NCCO + C (methane) = C=CC=NCC + CO (methanol)	exchange of groups with methane	29	20
C=CC=NCCO + C=CC=C (1,3-butadiene) = OCCN=CC1CC=CCC1	Diels-Alder reaction with 1,3-butadiene	-154	-92
C=CC=NCCO + [H][H] (hydrogen) = C=CCNCCO	hydrogenation of the C=N bond	-71	-35